**Acidities of CS(=O)(=O)C1C=CC=C1, calculated (isolated molecules, 298.15 K, ±0.02 eV)**

ion formed                atom  deprotonation enthalpy (eV)
CS(=O)(=O)[c-]1cccc1      C     14.327
[CH2-]S(=O)(=O)C1C=CC=C1  C     15.738